**Proton affinities of CC(C)(C)C=CCCO, calculated (isolated molecules, 298.15 K, ±2 kJ/mol)**

ion formed: atom | proton affinity (kJ/mol)
CC(C)(C)C=CCC[OH2+]: O | 817.4